# Deprotonation enthalpies, computed (gas phase, 298.15 K, ±0.5 kcal/mol)

## COC1CC(Cl)CCC1S(C)(=O)=O

ion formed	atom	deprotonation enthalpy (kcal/mol)
COC1CC(Cl)CC[C-]1S(C)(=O)=O	C	358.2
[CH2-]S(=O)(=O)C1CCC(Cl)CC1OC	C	360.8

## COC1CC(S)CCC1C

ion formed	atom	deprotonation enthalpy (kcal/mol)
COC1CC([S-])CCC1C	S	349.7

## COC1CCC(C#N)CC1C

ion formed	atom	deprotonation enthalpy (kcal/mol)
COC1CC[C-](C#N)CC1C	C	373.0

## COC1CCC(C(C)C)C(O)C1

ion formed	atom	deprotonation enthalpy (kcal/mol)
COC1CCC(C(C)C)C([O-])C1	O	368.3

## COC1CCC(C(N)=O)C(SC)C1

ion formed	atom	deprotonation enthalpy (kcal/mol)
COC1CCC(C([NH-])=O)C(SC)C1	N	353.6
COC1CC[C-](C(N)=O)C(SC)C1	C	363.6

## COC1CCC(CN)C(Cl)C1

ion formed	atom	deprotonation enthalpy (kcal/mol)
COC1CCC(C[NH-])C(Cl)C1	N	388.4

## COC1CCC(Cl)CC1CO

ion formed	atom	deprotonation enthalpy (kcal/mol)
COC1CCC(Cl)CC1C[O-]	O	366.8